Geometry and vibrations (calculated, gas phase, Å, at the energy minimum)

NS(=O)(=O)c1c[nH]nc1[N+](=O)[O-], C3H4N4O4S

16
NS(=O)(=O)c1c[nH]nc1[N+](=O)[O-] C3H4N4O4S
N -1.381 -1.299 -1.610
S -0.012 -0.441 -1.701
O -0.315 0.776 -2.363
O 1.003 -1.331 -2.157
C 0.466 -0.030 -0.061
C 1.676 -0.394 0.487
N 1.728 0.181 1.707
N 0.646 0.904 2.010
C -0.113 0.780 0.939
N -1.411 1.421 0.919
O -2.213 0.982 0.099
O -1.618 2.324 1.701
H -1.252 -2.224 -1.231
H -2.142 -0.774 -1.200
H 2.469 -0.993 0.078
H 2.468 0.119 2.384

Vibrational wavenumbers, cm⁻¹: 44, 90, 132, 157, 210, 225, 309, 319, 354, 386, 465, 479, 523, 576, 588, 596, 660, 677, 688, 779, 846, 864, 903, 953, 1078, 1098, 1107, 1210, 1234, 1292, 1372, 1431, 1439, 1459, 1503, 1571, 1593, 1615, 3284, 3530, 3654, 3665
Zero-point energy: 269 kJ/mol
Entropy at 298.15 K (vibrations below 60 cm^-1 counted as 60): 420.6 J/(mol K)
Rotational constants (GHz): 1.314, 0.794, 0.554

C#CC/C=C\[C@@H](CN)OC=C, C9H13NO

24
C#CC/C=C\[C@@H](CN)OC=C C9H13NO
C 2.617 -3.274 -0.352
C 1.974 -2.520 0.333
C 1.167 -1.607 1.146
C -0.290 -1.669 0.768
C -0.968 -0.692 0.166
C -0.389 0.617 -0.291
C 0.336 0.473 -1.617
N 0.960 1.740 -1.972
O -1.425 1.573 -0.521
C -2.013 2.113 0.575
C -1.776 1.836 1.857
H 3.191 -3.938 -0.950
H 1.284 -1.880 2.196
H 1.558 -0.596 1.035
H -0.798 -2.597 0.997
H -2.015 -0.839 -0.071
H 0.307 1.038 0.440
H 1.110 -0.285 -1.498
H -0.384 0.098 -2.355
H 0.242 2.439 -2.110
H 1.462 1.653 -2.844
H -2.749 2.847 0.278
H -1.066 1.095 2.187
H -2.335 2.376 2.604

Vibrational wavenumbers, cm⁻¹: 27, 38, 87, 107, 117, 169, 196, 216, 243, 285, 318, 324, 410, 447, 467, 575, 586, 639, 648, 652, 712, 739, 834, 838, 877, 927, 959, 980, 990, 994, 1006, 1041, 1077, 1112, 1153, 1208, 1226, 1241, 1269, 1281, 1320, 1348, 1355, 1380, 1431, 1438, 1450, 1480, 1507, 1653, 1680, 1711, 2175, 2994, 3037, 3045, 3089, 3094, 3163, 3180, 3182, 3204, 3276, 3462, 3513, 3599
Zero-point energy: 531 kJ/mol
Entropy at 298.15 K (vibrations below 60 cm^-1 counted as 60): 461.2 J/(mol K)
Rotational constants (GHz): 1.629, 0.648, 0.508

NC[C@@H]1CCN(c2ccccc2)C1, C11H16N2

29
NC[C@@H]1CCN(c2ccccc2)C1 C11H16N2
N -2.608 -1.963 2.225
C -2.462 -0.508 2.249
C -1.075 -0.114 1.787
C -0.845 1.396 1.736
C 0.340 1.533 0.793
N 0.109 0.474 -0.170
C 0.967 0.240 -1.218
C 0.793 -0.878 -2.053
C 1.647 -1.099 -3.124
C 2.692 -0.225 -3.401
C 2.870 0.883 -2.580
C 2.028 1.118 -1.501
C -0.756 -0.572 0.361
H -3.555 -2.229 2.459
H -2.009 -2.383 2.925
H -2.655 -0.062 3.232
H -3.192 -0.087 1.554
H -0.337 -0.553 2.466
H -0.657 1.832 2.715
H -1.719 1.886 1.301
H 1.290 1.396 1.328
H 0.372 2.506 0.302
H -0.020 -1.565 -1.870
H 1.488 -1.967 -3.750
H 3.352 -0.402 -4.237
H 3.678 1.575 -2.774
H 2.195 1.983 -0.877
H -0.257 -1.543 0.350
H -1.673 -0.670 -0.229

Vibrational wavenumbers, cm⁻¹: 43, 72, 96, 104, 147, 197, 225, 242, 246, 331, 421, 425, 428, 476, 516, 585, 625, 652, 704, 759, 798, 824, 835, 877, 891, 898, 950, 972, 974, 988, 999, 1007, 1023, 1036, 1055, 1090, 1106, 1125, 1149, 1172, 1184, 1191, 1208, 1235, 1255, 1275, 1303, 1315, 1326, 1353, 1363, 1372, 1379, 1401, 1413, 1437, 1492, 1496, 1515, 1528, 1535, 1547, 1622, 1656, 1660, 2963, 2981, 3005, 3013, 3044, 3057, 3063, 3068, 3112, 3177, 3183, 3202, 3206, 3211, 3502, 3589
Zero-point energy: 673 kJ/mol
Entropy at 298.15 K (vibrations below 60 cm^-1 counted as 60): 453.4 J/(mol K)
Rotational constants (GHz): 1.972, 0.407, 0.345

FC(F)(F)[C@@H]1CCCC[C@H]1Br, C7H10BrF3

21
FC(F)(F)[C@@H]1CCCC[C@H]1Br C7H10BrF3
F -0.723 -2.898 -0.623
C -1.049 -1.817 0.094
F -2.349 -1.929 0.402
F -0.373 -1.898 1.249
C -0.784 -0.545 -0.691
C 0.663 -0.440 -1.182
C 1.648 -0.017 -0.095
C 1.203 1.285 0.562
C -0.201 1.152 1.139
C -1.218 0.688 0.108
Br -1.562 2.140 -1.173
H -1.444 -0.643 -1.554
H 0.960 -1.385 -1.635
H 0.672 0.310 -1.974
H 2.635 0.105 -0.542
H 1.737 -0.799 0.661
H 1.894 1.567 1.356
H 1.216 2.089 -0.176
H -0.195 0.413 1.943
H -0.538 2.095 1.569
H -2.191 0.527 0.561

Vibrational wavenumbers, cm⁻¹: 53, 93, 144, 170, 180, 238, 297, 308, 369, 388, 463, 489, 544, 572, 609, 685, 726, 790, 829, 862, 890, 914, 930, 1031, 1056, 1066, 1092, 1138, 1148, 1167, 1184, 1214, 1239, 1280, 1297, 1320, 1342, 1357, 1382, 1388, 1398, 1402, 1421, 1486, 1493, 1500, 1512, 3042, 3047, 3052, 3054, 3077, 3090, 3098, 3103, 3109, 3129
Zero-point energy: 438 kJ/mol
Entropy at 298.15 K (vibrations below 60 cm^-1 counted as 60): 423.3 J/(mol K)
Rotational constants (GHz): 1.211, 0.543, 0.460